**Computed conformers (gas phase, atoms numbered as in the SMILES, hydrogens last, from a machine-learned potential, ±0.4 kJ/mol)**

O=C(Oc1cnncc1C(F)F)[C@H]1CN[C@@H]2CCC[C@H]2C1

conformer: shape | ΔE (kJ/mol)
- 1: O1-C2-O3-C4 -3°; C2-O3-C4-C5 129°; C8-C9-C10-F11 140°; O1-C2-C13-C14 -14°; C2 on C13 equatorial; C17 on C16 equatorial; C19 on C20 equatorial | 0.00
- 2: O1-C2-O3-C4 3°; C2-O3-C4-C5 -128°; C8-C9-C10-F11 -22°; O1-C2-C13-C14 -92°; C2 on C13 equatorial; C17 on C16 equatorial; C19 on C20 equatorial | 1.09
- 3: O1-C2-O3-C4 3°; C2-O3-C4-C5 -129°; C8-C9-C10-F11 -22°; O1-C2-C13-C14 -101°; C2 on C13 equatorial; C17 on C16 equatorial; C19 on C20 equatorial | 3.37
- 4: O1-C2-O3-C4 -2°; C2-O3-C4-C5 58°; C8-C9-C10-F11 -112°; O1-C2-C13-C14 -113°; C2 on C13 equatorial; C17 on C16 equatorial; C19 on C20 equatorial | 7.40
- 5: O1-C2-O3-C4 2°; C2-O3-C4-C5 -61°; C8-C9-C10-F11 -118°; O1-C2-C13-C14 -115°; C2 on C13 equatorial; C17 on C16 equatorial; C19 on C20 equatorial | 8.45

O=C(Oc1cnncn1)C1CCOCC1

- 1: O1-C2-O3-C4 0°; C2-O3-C4-C5 -51°; O1-C2-C10-C11 9°; C2 on C10 equatorial | 0.00
- 2: O1-C2-O3-C4 -1°; C2-O3-C4-C5 -46°; O1-C2-C10-C11 -121°; C2 on C10 axial | 2.87
- 3: O1-C2-O3-C4 -3°; C2-O3-C4-C5 -51°; O1-C2-C10-C11 -124°; C2 on C10 equatorial | 2.95
- 4: O1-C2-O3-C4 -2°; C2-O3-C4-C5 -52°; O1-C2-C10-C11 1°; C2 on C10 axial | 2.98
- 5: O1-C2-O3-C4 3°; C2-O3-C4-C5 55°; O1-C2-C10-C11 160°; C2 on C10 equatorial | 4.72

O=C(Oc1cnnnc1)[C@H]1CCCNC1

- 1: O1-C2-O3-C4 2°; C2-O3-C4-C5 -140°; O1-C2-C10-C11 -109°; C2 on C10 equatorial | 0.00
- 2: O1-C2-O3-C4 2°; C2-O3-C4-C5 -134°; O1-C2-C10-C11 -113°; C2 on C10 axial | 2.07
- 3: O1-C2-O3-C4 3°; C2-O3-C4-C5 40°; O1-C2-C10-C11 -110°; C2 on C10 equatorial | 4.51
- 4: O1-C2-O3-C4 -3°; C2-O3-C4-C5 137°; O1-C2-C10-C11 -19°; C2 on C10 axial | 6.02
- 5: O1-C2-O3-C4 0°; C2-O3-C4-C5 -141°; O1-C2-C10-C11 120°; C2 on C10 equatorial | 6.22

O=C(Oc1cnno1)c1c(NO)nnc2ccncc12

- 1: O1-C2-O3-C4 0°; C2-O3-C4-C5 0°; O1-C2-C9-C10 1°; C9-C10-N11-O12 174°; C10-N11-O12-H23 7°; hydrogen bond N11-H···O1 1.92 Å; hydrogen bond O12-H···N13 1.93 Å | 0.00
- 2: O1-C2-O3-C4 -6°; C2-O3-C4-C5 7°; O1-C2-C9-C10 132°; C9-C10-N11-O12 -38°; C10-N11-O12-H23 128° | 1.97
- 3: O1-C2-O3-C4 -1°; C2-O3-C4-C5 -3°; O1-C2-C9-C10 -51°; C9-C10-N11-O12 -38°; C10-N11-O12-H23 115° | 2.63
- 4: O1-C2-O3-C4 13°; C2-O3-C4-C5 -96°; O1-C2-C9-C10 -128°; C9-C10-N11-O12 39°; C10-N11-O12-H23 -126° | 5.36

O=C(Oc1cnoc1CN[C@H]1C[C@H]2SCCC[C@H]2N1)c1ncn[nH]1

- 1: O1-C2-O3-C4 -9°; C2-O3-C4-C5 79°; O7-C8-C9-N10 -77°; C8-C9-N10-C11 -63°; C9-N10-C11-C12 -174° | 0.00
- 2: O1-C2-O3-C4 4°; C2-O3-C4-C5 -104°; O7-C8-C9-N10 -112°; C8-C9-N10-C11 -128°; C9-N10-C11-C12 -65° | 6.44
- 3: O1-C2-O3-C4 18°; C2-O3-C4-C5 -108°; O7-C8-C9-N10 156°; C8-C9-N10-C11 158°; C9-N10-C11-C12 80° | 10.19
- 4: O1-C2-O3-C4 31°; C2-O3-C4-C5 -48°; O7-C8-C9-N10 134°; C8-C9-N10-C11 -66°; C9-N10-C11-C12 -174°; hydrogen bond N24-H···N10 2.08 Å | 11.25
- 5: O1-C2-O3-C4 20°; C2-O3-C4-C5 -137°; O7-C8-C9-N10 -146°; C8-C9-N10-C11 -160°; C9-N10-C11-C12 179° | 11.86

O=C(Oc1cnoc1CN[C@H]1C[C@@H]2SCCC[C@H]2N1)c1ncn[nH]1

- 1: O1-C2-O3-C4 7°; C2-O3-C4-C5 -131°; O7-C8-C9-N10 -99°; C8-C9-N10-C11 -57°; C9-N10-C11-C12 177°; C12 on C13 equatorial; N19 on C18 equatorial | 0.00
- 2: O1-C2-O3-C4 19°; C2-O3-C4-C5 -49°; O7-C8-C9-N10 152°; C8-C9-N10-C11 180°; C9-N10-C11-C12 -180°; C12 on C13 equatorial; N19 on C18 equatorial | 17.49
- 3: O1-C2-O3-C4 4°; C2-O3-C4-C5 124°; O7-C8-C9-N10 -85°; C8-C9-N10-C11 62°; C9-N10-C11-C12 167°; C12 on C13 equatorial; N19 on C18 equatorial; hydrogen bond N10-H···O1 2.22 Å | 17.87
- 4: O1-C2-O3-C4 -1°; C2-O3-C4-C5 -21°; O7-C8-C9-N10 -94°; C8-C9-N10-C11 -67°; C9-N10-C11-C12 -174° | 20.31
- 5: O1-C2-O3-C4 0°; C2-O3-C4-C5 -26°; O7-C8-C9-N10 -81°; C8-C9-N10-C11 -64°; C9-N10-C11-C12 91°; C12 on C13 equatorial; N19 on C18 equatorial | 21.88